# Bond dissociation enthalpies of C#CCC(CC=O)C[N+](=O)[O-], computed (gas phase, 298.15 K, ±0.5 kcal/mol)

bond	radicals formed	bond dissociation enthalpy (kcal/mol)
C-H	[C]#CCC(CC=O)C[N+](=O)[O-] + hydrogen atom, [H]	133.5
C-C	[C]#C + [CH2]C(CC=O)C[N+](=O)[O-]	125.5
C-H	C#CC[C](CC=O)C[N+](=O)[O-] + hydrogen atom, [H]	99.0
C-H	C#CCC([CH][N+](=O)[O-])CC=O + hydrogen atom, [H]	97.1
C-H	C#CCC([CH]C=O)C[N+](=O)[O-] + hydrogen atom, [H]	92.2
C-C	C#CC[CH]CC=O + [CH2][N+](=O)[O-]	90.4
C-H	C#C[CH]C(CC=O)C[N+](=O)[O-] + hydrogen atom, [H]	90.4
C-H	C#CCC(C[C]=O)C[N+](=O)[O-] + hydrogen atom, [H]	90.2
C-C	C#CCC([CH2])C[N+](=O)[O-] + formyl radical, [CH]=O	84.3
C-C	C#CC[CH]C[N+](=O)[O-] + [CH2]C=O	82.7
C-C	C#C[CH2] + O=CC[CH]C[N+](=O)[O-]	78.3
C-N	C#CCC([CH2])CC=O + O=[N+][O-]	62.0